**Reaction enthalpies from bond strengths, computed (gas phase, 298.15 K, bond dissociation enthalpies in kcal/mol, ±0.5 kcal/mol)**

CN=COC + hydrogen bromide, Br → CN=CBr + methanol, CO
Broken: C-O in CN=COC 97.3, Br-H in hydrogen bromide, Br 87.2
Formed: C-Br in CN=CBr 72.2, O-H in methanol, CO 104.7
ΔH = 184.5 - 176.9 = 7.6 kcal/mol

COCC(C)C(F)(F)F + water, O → CC(CO)C(F)(F)F + methanol, CO
Broken: C-O in COCC(C)C(F)(F)F 86.0, O-H in water, O 118.6
Formed: C-O in CC(CO)C(F)(F)F 94.5, O-H in methanol, CO 104.7
ΔH = 204.6 - 199.2 = 5.4 kcal/mol

CC(=O)c1cccc(OCO)c1 + chloromethane, CCl → COc1cccc(C(C)=O)c1 + OCCl
Broken: O-C in CC(=O)c1cccc(OCO)c1 70.4, C-Cl in chloromethane, CCl 83.6
Formed: O-C in COc1cccc(C(C)=O)c1 66.4, C-Cl in OCCl 83.2
ΔH = 154.0 - 149.6 = 4.4 kcal/mol

CC(C)c1cc2cccc(Cl)c2[nH]1 + chlorine, ClCl → hydrogen chloride, Cl + CC(C)(Cl)c1cc2cccc(Cl)c2[nH]1
Broken: H-C in CC(C)c1cc2cccc(Cl)c2[nH]1 82.6, Cl-Cl in chlorine, ClCl 57.8
Formed: H-Cl in hydrogen chloride, Cl 103.0, C-Cl in CC(C)(Cl)c1cc2cccc(Cl)c2[nH]1 70.5
ΔH = 140.4 - 173.5 = -33.1 kcal/mol